Proton affinity by substituent, computed (isolated molecules, 298.15 K, from a machine-learned potential, ±0.03 eV)

substituent    molecule                   product                         proton affinity (eV)
4-pyridyl      O=C(O)C(Nc1ccncc1)c1ccco1  O=C(O)C([NH2+]c1ccncc1)c1ccco1  9.237
chloromethyl   O=C(O)C(NCCl)c1ccco1       O=C(O)C([NH2+]CCl)c1ccco1       9.230
cyclopropyl    O=C(O)C(NC1CC1)c1ccco1     O=C(O)C([NH2+]C1CC1)c1ccco1     9.760
methoxymethyl  COCNC(C(=O)O)c1ccco1       COC[NH2+]C(C(=O)O)c1ccco1       9.676
cyano          N#CNC(C(=O)O)c1ccco1       N#C[NH2+]C(C(=O)O)c1ccco1       8.107
H              NC(C(=O)O)c1ccco1          [NH3+]C(C(=O)O)c1ccco1          9.436